Reaction thermochemistry (calculated, isolated molecules, 298.15 K, ±0.6 kcal/mol)

| reaction | ΔH (kcal/mol) | Gibbs energy of reaction (kcal/mol) |
| --- | --- | --- |
| COC=C(C)CC(C)=O + hydrogen chloride, Cl = COC(Cl)C(C)CC(C)=O | -16.6 | -5.4 |
| COC=C(C)CC(C)=O + methanol, CO = COC=C(C)CC(C)(O)OC | -9.0 | 4.4 |